Computed positions (nm), relaxed positions (nm), forces (kJ/mol/nm, ±9) and work on the way back, half of force times distance (kJ/mol), distorted molecules. Atoms in the order of the SMILES, hydrogens last

C=COC(=O)CCl:

atom x y z x0 y0 z0 Fx Fy Fz work
C1 -0.0091 0.2423 0.0876 -0.0091 0.2423 0.0876 225 -671 165 0.0
C2 -0.0312 0.1449 0.0005 -0.0312 0.1449 0.0005 -76 -982 -578 0.0
O3 0.0093 0.0088 0.0224 0.0114 0.0165 0.0298 999 4990 4099 35.4
C4 -0.0147 -0.0795 -0.0625 -0.0147 -0.0795 -0.0625 -725 -2762 -2608 0.0
O5 -0.0717 -0.0618 -0.1660 -0.0717 -0.0618 -0.1660 -415 -239 -914 0.0
C6 0.0413 -0.2097 -0.0101 0.0413 -0.2097 -0.0101 -8 -335 -161 0.0
Cl7 0.0122 -0.3437 -0.1203 0.0122 -0.3437 -0.1203 18 -49 12 0.0
H8 0.0413 0.2238 0.1812 0.0413 0.2238 0.1812 -1 41 12 0.0
H9 -0.0423 0.3421 0.0643 -0.0423 0.3421 0.0643 -23 -28 -59 0.0
H10 -0.0808 0.1556 -0.0947 -0.0808 0.1556 -0.0947 -1 67 27 0.0
H11 0.1483 -0.1985 0.0046 0.1483 -0.1985 0.0046 13 -13 -4 0.0
H12 -0.0047 -0.2319 0.0857 -0.0047 -0.2319 0.0857 -7 -17 7 0.0

Sum of the work: 35.4 kJ/mol. Energy above the relaxed shape: 32.2 kJ/mol

C(=C/C=C/[C@@H]1CO1)/C=C/Oc1ccccc1:

atom x y z x0 y0 z0 Fx Fy Fz work
C1 0.0953 -0.1699 0.1733 0.0953 -0.1699 0.1733 4 36 4 0.0
C2 0.0157 -0.2523 0.1020 0.0157 -0.2523 0.1020 -24 -21 -28 0.0
C3 -0.0614 -0.2155 -0.0150 -0.0614 -0.2155 -0.0150 15 1 24 0.0
C4 -0.1402 -0.3014 -0.0813 -0.1402 -0.3014 -0.0813 -5 7 3 0.0
C5 -0.2189 -0.2629 -0.1992 -0.2189 -0.2629 -0.1992 9 27 -100 0.0
C6 -0.3430 -0.3326 -0.2341 -0.3430 -0.3326 -0.2341 1770 4635 -3538 0.0
O7 -0.2231 -0.3588 -0.3064 -0.2231 -0.3588 -0.3064 111 19 -15 0.0
C8 0.1180 -0.0293 0.1475 0.1180 -0.0293 0.1475 1 -10 -13 0.0
C9 0.1998 0.0419 0.2265 0.1998 0.0419 0.2265 17 -20 32 0.0
O10 0.2307 0.1739 0.2151 0.2307 0.1739 0.2151 -2 11 1 0.0
C11 0.1669 0.2441 0.1142 0.1669 0.2441 0.1142 -1 4 -12 0.0
C12 0.0395 0.2945 0.1361 0.0395 0.2945 0.1361 -10 3 -2 0.0
C13 -0.0217 0.3692 0.0360 -0.0217 0.3692 0.0360 16 -7 10 0.0
C14 0.0444 0.3927 -0.0842 0.0444 0.3927 -0.0842 3 -9 4 0.0
C15 0.1721 0.3415 -0.1044 0.1721 0.3415 -0.1044 14 15 -19 0.0
C16 0.2341 0.2665 -0.0050 0.2341 0.2665 -0.0050 -18 -6 18 0.0
H17 0.1475 -0.2116 0.2586 0.1475 -0.2116 0.2586 7 -9 14 0.0
H18 0.0080 -0.3556 0.1337 0.0080 -0.3556 0.1337 1 7 -7 0.0
H19 -0.0550 -0.1133 -0.0508 -0.0550 -0.1133 -0.0508 -1 -6 4 0.0
H20 -0.1482 -0.4047 -0.0493 -0.1482 -0.4047 -0.0493 3 -7 0 0.0
H21 -0.2074 -0.1604 -0.2327 -0.2074 -0.1604 -0.2327 2 -16 3 0.0
H22 -0.4197 -0.2800 -0.2896 -0.4197 -0.2800 -0.2896 42 78 -32 0.0
H23 -0.3729 -0.4040 -0.1784 -0.3770 -0.4138 -0.1709 -1936 -4743 3668 41.0
H24 0.0686 0.0189 0.0643 0.0686 0.0189 0.0643 2 -6 9 0.0
H25 0.2517 -0.0020 0.3107 0.2517 -0.0020 0.3107 -13 11 -21 0.0
H26 -0.0099 0.2750 0.2302 -0.0099 0.2750 0.2302 7 5 -6 0.0
H27 -0.1208 0.4092 0.0522 -0.1208 0.4092 0.0522 -1 0 -1 0.0
H28 -0.0032 0.4511 -0.1616 -0.0032 0.4511 -0.1616 -8 4 -7 0.0
H29 0.2238 0.3601 -0.1975 0.2238 0.3601 -0.1975 -8 -6 10 0.0
H30 0.3332 0.2256 -0.0183 0.3332 0.2256 -0.0183 3 0 -2 0.0

Sum of the work: 41.0 kJ/mol. Energy above the relaxed shape: 35.9 kJ/mol